## Enthalpies of isomers of C5H7NO3, calculated (gas phase, 298.15 K, machine-learned potential, ±0.19 kcal/mol)

isomer: relative enthalpy (kcal/mol)
- C=COC/C=C/[N+](=O)[O-]: 0.0
- C=COC/C=C\[N+](=O)[O-]: 1.1